**Computed tautomers (isolated molecules, 298.15 K, from a machine-learned potential, ±0.6 kcal/mol)**

tautomer A                     tautomer B                   ΔH (A to B) (kcal/mol)  ΔG (A to B) (kcal/mol)
CS(=O)(=O)C1=CC(C2CC2)C(=O)O1  CS(=O)(=O)c1cc(C2CC2)c(O)o1  6.6                     6.6